Conformers of CO/C=C(/Cl)[C@@]12CC[C@@H]1C[C@H](OC)CS2 (calculated, isolated molecules, atoms numbered as in the SMILES, hydrogens last, from a machine-learned potential, ±0.4 kJ/mol)

| conformer | shape | ΔE (kJ/mol) |
| --- | --- | --- |
| 1 | C1-O2-C3-C4 169°; C3-C4-C6-C7 36°; C10-C11-O12-C13 177°; C4 on C6 axial; C7 on C6 axial; C8 on C9 axial; O12 on C11 axial | 0.0 |
| 2 | C1-O2-C3-C4 154°; C3-C4-C6-C7 34°; C10-C11-O12-C13 177°; C4 on C6 axial; C7 on C6 axial; C8 on C9 axial; O12 on C11 axial | 0.1 |
| 3 | C1-O2-C3-C4 -164°; C3-C4-C6-C7 -128°; C10-C11-O12-C13 72°; C4 on C6 axial; C7 on C6 axial; C8 on C9 axial; O12 on C11 axial | 3.3 |
| 4 | C1-O2-C3-C4 169°; C3-C4-C6-C7 32°; C10-C11-O12-C13 71°; C4 on C6 axial; C7 on C6 axial; C8 on C9 axial; O12 on C11 axial | 3.9 |